# Acidities, calculated (isolated molecules, 298.15 K, ±2 kJ/mol)

## CC(=O)OCC(=O)OCCc1ccccc1

ion formed: atom, deprotonation enthalpy (kJ/mol)
- [CH2-]C(=O)OCC(=O)OCCc1ccccc1: C, 1512
- CC(=O)O[CH-]C(=O)OCCc1ccccc1: C, 1521

## CC(=O)OCC(=O)OCCl

- CC(=O)O[CH-]C(=O)OCCl: C, 1468
- [CH2-]C(=O)OCC(=O)OCCl: C, 1503

## CC(=O)OCC(=O)OCF

- CC(=O)O[CH-]C(=O)OCF: C, 1485
- [CH2-]C(=O)OCC(=O)OCF: C, 1514

## CC(=O)OCC(=O)OCN(C)C

- [CH2-]C(=O)OCC(=O)OCN(C)C: C, 1517
- CC(=O)O[CH-]C(=O)OCN(C)C: C, 1523